Calculated enthalpies of homolysis (gas phase, 298.15 K, machine-learned potential, ±2 kJ/mol):

**CC(C)N1CCOC(O)C1**

{"bond": "C-N", "radicals_formed": "C[CH]C + OC1C[N]CCO1", "enthalpy_of_homolysis_kj_per_mol": 336}
{"bond": "C-C", "radicals_formed": "[CH3] + C[CH]N1CCOC(O)C1", "enthalpy_of_homolysis_kj_per_mol": 345}
{"bond": "C-H", "radicals_formed": "CC(C)N1[CH]C(O)OCC1 + [H]", "enthalpy_of_homolysis_kj_per_mol": 389}
{"bond": "C-H", "radicals_formed": "C[C](C)N1CCOC(O)C1 + [H]", "enthalpy_of_homolysis_kj_per_mol": 389}
{"bond": "C-H", "radicals_formed": "CC(C)N1[CH]COC(O)C1 + [H]", "enthalpy_of_homolysis_kj_per_mol": 390}
{"bond": "C-H", "radicals_formed": "CC(C)N1CCO[C](O)C1 + [H]", "enthalpy_of_homolysis_kj_per_mol": 402}
{"bond": "C-H", "radicals_formed": "CC(C)N1C[CH]OC(O)C1 + [H]", "enthalpy_of_homolysis_kj_per_mol": 404}
{"bond": "C-O", "radicals_formed": "CC(C)N1C[CH]OCC1 + [OH]", "enthalpy_of_homolysis_kj_per_mol": 422}
{"bond": "C-H", "radicals_formed": "[CH2]C(C)N1CCOC(O)C1 + [H]", "enthalpy_of_homolysis_kj_per_mol": 425}
{"bond": "O-H", "radicals_formed": "CC(C)N1CCOC([O])C1 + [H]", "enthalpy_of_homolysis_kj_per_mol": 449}

**CC(C)N1CCOC(S(C)(=O)=O)C1**

{"bond": "C-S", "radicals_formed": "CC(C)N1C[CH]OCC1 + C[S](=O)=O", "enthalpy_of_homolysis_kj_per_mol": 284}
{"bond": "C-S", "radicals_formed": "CC(C)N1CCOC([S](=O)=O)C1 + [CH3]", "enthalpy_of_homolysis_kj_per_mol": 305}
{"bond": "C-N", "radicals_formed": "C[CH]C + CS(=O)(=O)C1C[N]CCO1", "enthalpy_of_homolysis_kj_per_mol": 333}
{"bond": "C-C", "radicals_formed": "[CH3] + C[CH]N1CCOC(S(C)(=O)=O)C1", "enthalpy_of_homolysis_kj_per_mol": 344}
{"bond": "C-H", "radicals_formed": "CC(C)N1[CH]C(S(C)(=O)=O)OCC1 + [H]", "enthalpy_of_homolysis_kj_per_mol": 381}
{"bond": "C-H", "radicals_formed": "CC(C)N1[CH]COC(S(C)(=O)=O)C1 + [H]", "enthalpy_of_homolysis_kj_per_mol": 388}
{"bond": "C-H", "radicals_formed": "C[C](C)N1CCOC(S(C)(=O)=O)C1 + [H]", "enthalpy_of_homolysis_kj_per_mol": 388}
{"bond": "C-H", "radicals_formed": "CC(C)N1CCO[C](S(C)(=O)=O)C1 + [H]", "enthalpy_of_homolysis_kj_per_mol": 398}
{"bond": "C-H", "radicals_formed": "CC(C)N1C[CH]OC(S(C)(=O)=O)C1 + [H]", "enthalpy_of_homolysis_kj_per_mol": 417}
{"bond": "C-H", "radicals_formed": "[CH2]C(C)N1CCOC(S(C)(=O)=O)C1 + [H]", "enthalpy_of_homolysis_kj_per_mol": 425}
{"bond": "C-H", "radicals_formed": "[CH2]S(=O)(=O)C1CN(C(C)C)CCO1 + [H]", "enthalpy_of_homolysis_kj_per_mol": 439}